**Electron affinities of radicals, computed (gas phase, 298.15 K, ±0.5 kcal/mol)**

radical	anion	electron affinity (kcal/mol)
COC(=O)[CH]C=NO	COC(=O)[CH-]C=NO	50.0
COC(=O)CC=N[O]	COC(=O)CC=N[O-]	43.1
COC(CN(C)C)=N[O]	COC(CN(C)C)=N[O-]	39.9
COCC(CCF)=N[O]	COCC(CCF)=N[O-]	46.3
COCCC(=N[O])SC	COCCC(=N[O-])SC	43.2
CSCC(Br)=N[O]	CSCC(Br)=N[O-]	55.4
CSCC([O])=NO	CSCC([O-])=NO	61.2
CSCC=N[O]	CSCC=N[O-]	41.1